## Enthalpies of homolysis of C#CCC(=C=O)Cc1ccc(C#N)cc1, computed (isolated molecules, 298.15 K, from a machine-learned potential, ±3 kJ/mol)

bond  radicals formed                                    enthalpy of homolysis (kJ/mol)
C-C   C#CC[C]=C=O + [CH2]c1ccc(C#N)cc1                   332
C-C   C#C[CH2] + N#Cc1ccc(C[C]=C=O)cc1                   332
C-H   C#C[CH]C(=C=O)Cc1ccc(C#N)cc1 + hydrogen atom, [H]  337
C-H   C#CCC(=C=O)[CH]c1ccc(C#N)cc1 + hydrogen atom, [H]  348
C-C   C#CCC([CH2])=C=O + N#Cc1cc[c]cc1                   391
C-H   C#CCC(=C=O)Cc1[c]cc(C#N)cc1 + hydrogen atom, [H]   475
C-C   [C]#C + [CH2]C(=C=O)Cc1ccc(C#N)cc1                 476
C-H   C#CCC(=C=O)Cc1c[c]c(C#N)cc1 + hydrogen atom, [H]   479
C-H   [C]#CCC(=C=O)Cc1ccc(C#N)cc1 + hydrogen atom, [H]   558
C-C   C#CCC(=C=O)Cc1cc[c]cc1 + [C]#N                     561